Proton affinities, computed (gas phase, 298.15 K, ±1.9 kJ/mol)

**CC(B(O)O)C(=O)O**

ion formed: atom, proton affinity (kJ/mol)
- CC(B(O)O)C(O)=[OH+]: O, 840.6
- CC(B(O)[OH2+])C(=O)O: O, 749.7

**CC(C#N)C(=O)O**

- CC(C#[NH+])C(=O)O: N, 784.7
- CC(C#N)C(O)=[OH+]: O, 761.0

**CC(C(=O)O)C(=O)O**

- CC(C(=O)O)C(O)=[OH+]: O, 844.9

**CC(C(=O)O)C(C)(C)C**

- CC(C(O)=[OH+])C(C)(C)C: O, 823.2

**CC(C(=O)O)C(F)(F)F**

- CC(C(O)=[OH+])C(F)(F)F: O, 775.2

**CC(C(=O)O)C1CCC1**

- CC(C(O)=[OH+])C1CCC1: O, 827.0

**CC(C(=O)O)C1CO1**

- CC(C(O)=[OH+])C1CO1: O, 852.3
- CC(C(=O)O)C1C[OH+]1: O, 851.9

**CC(C(=O)O)S(C)=O**

- CC(C(=O)O)S(C)=[OH+]: O, 879.7